# Conformers, computed (isolated molecules, atoms numbered as in the SMILES, hydrogens last, ±0.4 kJ/mol)

## CCOc1cccc(C)c1Cl

conformer: shape | energy above the lowest (kJ/mol)
1: C1-C2-O3-C4 -180°; C2-O3-C4-C5 0° | 0.0
2: C1-C2-O3-C4 78°; C2-O3-C4-C5 4° | 5.2

## COC(=O)C1=C[C@@H](c2ccc(N)cc2)C1

1: C1-O2-C3-O4 0°; O2-C3-C5-C6 -3°; C6-C7-C8-C9 44°; C10-C11-N12-H23 156° | 0.0
2: C1-O2-C3-O4 0°; O2-C3-C5-C6 -180°; C6-C7-C8-C9 42°; C10-C11-N12-H23 -156° | 0.8

## CS(=O)(=O)C[C@@H](O)CO[N+](=O)[O-]

1: C1-S2-C5-C6 76°; S2-C5-C6-O7 71°; C5-C6-O7-H19 -56°; C5-C6-C8-O9 59°; C6-C8-O9-N10 80°; hydrogen bond O7-H···O3 1.99 Å | 0.0
2: C1-S2-C5-C6 77°; S2-C5-C6-O7 70°; C5-C6-O7-H19 -55°; C5-C6-C8-O9 66°; C6-C8-O9-N10 179°; hydrogen bond O7-H···O4 1.98 Å | 0.8
3: C1-S2-C5-C6 -168°; S2-C5-C6-O7 73°; C5-C6-O7-H19 -55°; C5-C6-C8-O9 63°; C6-C8-O9-N10 179°; hydrogen bond O7-H···O3 2.01 Å | 2.5
4: C1-S2-C5-C6 162°; S2-C5-C6-O7 -69°; C5-C6-O7-H19 52°; C5-C6-C8-O9 57°; C6-C8-O9-N10 -172°; hydrogen bond O7-H···O4 1.98 Å | 3.3
5: C1-S2-C5-C6 76°; S2-C5-C6-O7 70°; C5-C6-O7-H19 -58°; C5-C6-C8-O9 169°; C6-C8-O9-N10 -79°; hydrogen bond O7-H···O4 2.00 Å | 4.4

## Cn1nc2nncc(C[C@@H]3CC[C@@H]4CCCCC[C@H]4C3)c2n1

1: C7-C8-C9-C10 -123°; C8-C9-C10-C11 -177° | 0.0
2: C7-C8-C9-C10 112°; C8-C9-C10-C11 -58° | 1.9
3: C7-C8-C9-C10 112°; C8-C9-C10-C11 -58° | 1.9
4: C7-C8-C9-C10 81°; C8-C9-C10-C11 -171° | 3.9
5: C7-C8-C9-C10 105°; C8-C9-C10-C11 -69° | 4.8

## Cn1nc2nncc(C[C@@H]3CC[C@H]4CCCCC[C@H]4C3)c2n1

1: C7-C8-C9-C10 -126°; C8-C9-C10-C11 -176°; C9 on C10 equatorial; C14 on C13 equatorial; C18 on C19 axial | 0.0
2: C7-C8-C9-C10 112°; C8-C9-C10-C11 -62°; C9 on C10 equatorial; C14 on C13 equatorial; C18 on C19 axial | 0.9
3: C7-C8-C9-C10 116°; C8-C9-C10-C11 -62°; C9 on C10 equatorial; C14 on C13 equatorial; C18 on C19 axial | 0.9
4: C7-C8-C9-C10 -113°; C8-C9-C10-C11 -173° | 3.1
5: C7-C8-C9-C10 90°; C8-C9-C10-C11 59°; C9 on C10 equatorial; C14 on C13 equatorial; C18 on C19 axial | 5.7

## c1cc2c([nH]1)NCNC2

1: differs in other angles | 0.0
2: differs in other angles | 3.3